Calculated electron affinities of radicals (isolated molecules, 298.15 K, ±0.5 kcal/mol):

radical	anion	electron affinity (kcal/mol)
[CH2]C(=O)OCCCCN	[CH2-]C(=O)OCCCCN	44.8
CC(=O)OCCCC[NH]	CC(=O)OCCCC[NH-]	21.6
[CH2]C(=O)OCCCS	[CH2-]C(=O)OCCCS	49.7
CC(=O)OCCC[S]	CC(=O)OCCC[S-]	51.1
CC(C)(C)CC[CH]C=O	CC(C)(C)CC[CH-]C=O	42.4